Enthalpies of isomers (computed, gas phase, 298.15 K)

C10H14O4 (±3 kJ/mol)

| isomer | relative enthalpy (kJ/mol) |
| --- | --- |
| C=C[C@H](OC/C=C\CC(=O)O)[C@@H]1CO1 | 168 |
| C=C[C@H](CC(=O)O)OC/C=C/[C@H]1CO1 | 167 |
| C=C[C@H](OC/C=C/C(=O)OC)C(C)=O | 98 |
| C=C[C@H](OC/C=C/C(C)=O)OC(C)=O | 59 |
| C=C[C@H](OC(=O)CC1CC1)C(=O)OC | 55 |
| C=C[C@H](OC/C=C/CC(C)=O)C(=O)O | 54 |
| C=C[C@H](CC(=O)O)OC/C=C/C(C)=O | 35 |
| C=C[C@H](CC(=O)O)OC(=O)CC1CC1 | 0 |

C5H9F2NO (±1.7 kJ/mol)

| isomer | relative enthalpy (kJ/mol) |
| --- | --- |
| N=C(CCF)OCCF | 51 |
| FC(F)[C@H]1NCCCO1 | 35 |
| NCC[C@H](C=O)C(F)F | 27 |
| N[C@]1(C(F)F)CCCO1 | 0 |

C7H11NS (±1.7 kJ/mol)

| isomer | relative enthalpy (kJ/mol) |
| --- | --- |
| CS[C@@H]1C=C[C@@H](N)C=C1 | 82 |
| CS[C@H]1CC[C@@H]1CC#N | 81 |
| NC[C@@H]1C=C[C@H](S)C=C1 | 78 |
| CS[C@H]1CC[C@H](C#N)C1 | 12 |
| N#CC[C@H]1CC[C@H](S)C1 | 0 |

C8H13NO2Si (±0.9 kJ/mol)

| isomer | relative enthalpy (kJ/mol) |
| --- | --- |
| C[Si](C)(C)[C@H]1COC(=O)[C@H]1C#N | 2 |
| C[Si](C)(C)[C@H]1COC(=O)[C@@H]1C#N | 0 |

C8H14N2 (±0.8 kJ/mol)

| isomer | relative enthalpy (kJ/mol) |
| --- | --- |
| CC(C)(C)/C=N\CCC#N | 32 |
| CC(C)(C)/C=N/CCC#N | 0 |

C9H15NO (±0.9 kJ/mol)

| isomer | relative enthalpy (kJ/mol) |
| --- | --- |
| CN(/C=C\C1CC1)C[C@H]1CO1 | 16 |
| CN(/C=C/C1CC1)C[C@H]1CO1 | 0 |

C15H23BrN2O3 (±1.3 kJ/mol)

| isomer | relative enthalpy (kJ/mol) |
| --- | --- |
| CCOc1c(O[C@H](NC)[C@@H]2CCCOCC2)ccnc1Br | 2 |
| CCOc1c(O[C@H](NC)[C@H]2CCCOCC2)ccnc1Br | 0 |

C10H11NO (±0.9 kJ/mol)

| isomer | relative enthalpy (kJ/mol) |
| --- | --- |
| C=C/C=C\OCc1ccncc1 | 3 |
| C=C/C=C/OCc1ccncc1 | 0 |